# Geometry, computed (isolated molecules, Å, at the energy minimum)

16
C6H10
H 0.947 -2.851 -0.574
C -0.765 -0.067 0.611
H 2.039 0.078 0.938
H -1.640 -0.687 0.813
C -1.126 1.001 -0.381
C 0.353 -0.946 0.109
C 1.695 -0.293 -0.030
H -0.468 0.406 1.550
H 2.436 -0.988 -0.417
C 0.146 -2.227 -0.202
H -0.829 -2.681 -0.089
H -1.491 0.653 -1.341
H 1.639 0.569 -0.697
H -0.644 2.689 0.785
C -1.010 2.310 -0.160
H -1.280 3.034 -0.915
SMILES: C=CCC(=C)C

10
C3H5FO
H 1.354 0.727 0.635
C 0.645 -0.078 0.475
O -1.112 -0.083 -0.710
H -1.393 -0.384 1.351
H 0.975 -0.984 0.972
C 0.249 -0.273 -0.983
H 0.451 -1.213 -1.491
F 0.732 0.723 -1.798
H -1.063 1.305 0.874
C -0.838 0.260 0.674
SMILES: F[C@H]1CCO1

15
C5H7NO2
C 0.057 -0.814 0.342
H -0.557 -1.905 -1.474
O -1.938 2.086 0.415
C -1.046 1.281 0.287
H -2.048 -0.467 0.697
C 0.431 1.562 0.073
H 2.043 0.053 0.052
H 1.011 0.077 -1.379
H 0.567 2.331 -0.681
C 1.025 0.206 -0.295
H 0.827 1.940 1.017
N -1.191 -0.084 0.334
O 0.467 -3.111 -0.218
H 0.376 -1.103 1.346
C -0.024 -2.052 -0.516
SMILES: O=C[C@H]1CCC(=O)N1